Distorted molecules, calculated positions (Å) and forces (eV/Å, ±0.009). Atoms in the order of the SMILES, hydrogens last

**CC#C[C@H](Br)CC1CCC1**

Energy above the relaxed shape: 0.303 eV

atom,x (Å),y (Å),z (Å),Fx (eV/Å),Fy (eV/Å),Fz (eV/Å)
C1,0.831,3.499,-1.903,-0.020,-0.006,0.013
C2,1.146,2.157,-1.425,-0.002,0.025,-0.014
C3,1.418,1.049,-1.034,-0.007,-0.039,0.025
C4,1.698,-0.292,-0.557,-0.056,0.040,0.041
Br5,3.148,-1.079,-1.634,-0.037,0.017,0.010
C6,0.486,-1.214,-0.599,0.616,-0.883,-0.131
C7,-0.574,-0.830,0.359,-1.564,4.783,-1.482
C8,-1.826,-1.650,0.566,-0.049,-0.949,0.241
C9,-1.825,-1.192,2.041,-0.114,0.056,0.084
C10,-0.353,-0.761,1.855,0.362,-0.707,0.573
H11,-0.196,3.549,-2.259,0.011,0.000,0.001
H12,1.491,3.776,-2.723,0.009,0.001,-0.008
H13,0.952,4.230,-1.105,0.004,0.000,-0.003
H14,2.117,-0.258,0.446,0.009,0.001,0.018
H15,0.123,-1.273,-1.627,-0.088,0.022,0.097
H16,0.805,-2.214,-0.300,0.292,-0.152,-0.231
H17,-0.944,0.263,0.031,0.687,-2.027,0.623
H18,-2.720,-1.475,-0.028,0.158,0.099,-0.094
H19,-1.539,-2.699,0.481,-0.268,-0.227,0.122
H20,-2.044,-1.934,2.805,0.005,0.019,-0.018
H21,-2.473,-0.328,2.187,0.020,-0.015,-0.012
H22,-0.018,0.154,2.340,0.019,0.008,-0.222
H23,0.328,-1.574,2.113,0.014,-0.066,0.369

**OCCCOCOC[C@H]1CO1**

Energy above the relaxed shape: 6.515 eV

atom,x (Å),y (Å),z (Å),Fx (eV/Å),Fy (eV/Å),Fz (eV/Å)
O1,-0.936,-2.117,0.653,-2.518,4.094,12.776
C2,-0.814,-2.367,-0.529,-6.695,4.967,-9.604
C3,-0.499,-1.091,-1.399,1.450,1.392,-0.549
C4,-1.571,-0.024,-1.303,-3.290,-1.644,-2.798
O5,-1.752,0.448,0.104,-0.459,-3.896,-4.161
C6,-1.281,1.658,0.119,-1.221,6.754,4.064
O7,0.115,1.906,-0.004,-0.893,-1.642,2.520
C8,0.850,1.172,1.155,-10.024,-2.824,-1.711
C9,2.110,1.257,0.829,9.353,-6.560,-0.679
C10,3.077,0.000,1.246,-8.256,1.089,-3.696
O11,2.759,0.049,-0.157,-1.365,2.247,1.731
H12,-1.567,-1.324,0.921,1.992,-2.528,-1.346
H13,-1.814,-2.721,-0.974,1.287,-0.424,-0.148
H14,-0.065,-2.897,-0.692,6.201,-5.663,-1.543
H15,0.362,-0.467,-1.029,0.100,-1.527,-0.271
H16,-0.282,-1.424,-2.469,-0.482,0.693,1.269
H17,-1.547,0.891,-2.037,0.618,-1.598,1.675
H18,-2.529,-0.615,-1.750,1.256,1.552,1.752
H19,-1.710,2.478,-0.525,0.105,-1.454,-0.310
H20,-1.893,1.955,1.174,2.550,0.297,-1.567
H21,0.313,0.104,1.206,1.923,1.600,-0.717
H22,0.453,1.457,2.087,0.133,1.739,1.256
H23,2.589,2.129,0.628,1.303,2.184,-0.646
H24,3.973,0.277,1.377,6.613,1.385,1.759
H25,2.548,-0.828,1.666,0.319,-0.233,0.945